Molecules relaxed and distorted: calculated positions (bohr); atoms in the order of the SMILES, hydrogens last

**CCCC(=O)/C=C\c1ccc([N+](=O)[O-])cc1**

Relaxed:
| atom | x (bohr) | y (bohr) | z (bohr) |
| --- | --- | --- | --- |
| C1 | -4.292 | 2.416 | -2.323 |
| C2 | -3.373 | 0.921 | -4.603 |
| C3 | -1.349 | -1.005 | -3.930 |
| C4 | -2.325 | -3.245 | -2.449 |
| O5 | -4.560 | -3.715 | -2.249 |
| C6 | -0.417 | -5.055 | -1.403 |
| C7 | 1.429 | -4.539 | 0.247 |
| C8 | 1.890 | -2.103 | 1.502 |
| C9 | 4.374 | -1.334 | 1.976 |
| C10 | 4.876 | 0.964 | 3.128 |
| C11 | 2.851 | 2.473 | 3.834 |
| N12 | 3.362 | 4.906 | 5.062 |
| O13 | 5.572 | 5.511 | 5.358 |
| O14 | 1.548 | 6.179 | 5.710 |
| C15 | 0.365 | 1.749 | 3.445 |
| C16 | -0.102 | -0.553 | 2.281 |
| H17 | -5.153 | 1.173 | -0.927 |
| H18 | -5.702 | 3.809 | -2.876 |
| H19 | -2.732 | 3.420 | -1.423 |
| H20 | -2.602 | 2.212 | -6.011 |
| H21 | -4.960 | -0.056 | -5.478 |
| H22 | -0.503 | -1.814 | -5.639 |
| H23 | 0.215 | -0.139 | -2.899 |
| H24 | -0.642 | -6.978 | -2.066 |
| H25 | 2.705 | -6.057 | 0.764 |
| H26 | 5.926 | -2.540 | 1.416 |
| H27 | 6.780 | 1.598 | 3.485 |
| H28 | -1.150 | 2.965 | 4.059 |
| H29 | -2.032 | -1.167 | 2.011 |

0.0649 hartree higher:
| atom | x (bohr) | y (bohr) | z (bohr) |
| --- | --- | --- | --- |
| C1 | -4.292 | 2.416 | -2.323 |
| C2 | -3.373 | 0.921 | -4.603 |
| C3 | -1.349 | -1.005 | -3.930 |
| C4 | -1.878 | -3.152 | -2.488 |
| O5 | -4.560 | -3.715 | -2.249 |
| C6 | -0.417 | -5.055 | -1.403 |
| C7 | 1.429 | -4.539 | 0.247 |
| C8 | 1.890 | -2.103 | 1.502 |
| C9 | 4.374 | -1.334 | 1.976 |
| C10 | 4.876 | 0.964 | 3.128 |
| C11 | 2.851 | 2.473 | 3.834 |
| N12 | 3.362 | 4.906 | 5.062 |
| O13 | 5.572 | 5.511 | 5.358 |
| O14 | 1.548 | 6.179 | 5.710 |
| C15 | 0.365 | 1.749 | 3.445 |
| C16 | -0.102 | -0.553 | 2.281 |
| H17 | -5.153 | 1.173 | -0.927 |
| H18 | -5.702 | 3.809 | -2.876 |
| H19 | -2.732 | 3.420 | -1.423 |
| H20 | -2.602 | 2.212 | -6.011 |
| H21 | -4.960 | -0.056 | -5.478 |
| H22 | -0.503 | -1.814 | -5.639 |
| H23 | 0.215 | -0.139 | -2.899 |
| H24 | -0.642 | -6.978 | -2.066 |
| H25 | 2.705 | -6.057 | 0.764 |
| H26 | 5.926 | -2.540 | 1.416 |
| H27 | 6.780 | 1.598 | 3.485 |
| H28 | -1.150 | 2.965 | 4.059 |
| H29 | -2.032 | -1.167 | 2.011 |

**CCC(=N)CCC#N**

0.0075 hartree higher:
| atom | x (bohr) | y (bohr) | z (bohr) |
| --- | --- | --- | --- |
| C1 | -2.948 | -1.933 | -2.883 |
| C2 | -0.222 | -0.928 | -3.250 |
| C3 | 0.613 | 0.783 | -1.202 |
| N4 | 1.336 | 3.088 | -1.580 |
| C5 | 0.529 | -0.195 | 1.561 |
| C6 | 1.734 | 1.635 | 3.369 |
| C7 | 1.616 | 0.583 | 5.986 |
| N8 | 1.488 | -0.246 | 7.977 |
| H9 | -4.268 | -0.344 | -2.713 |
| H10 | -3.484 | -3.067 | -4.437 |
| H11 | -3.098 | -3.089 | -1.128 |
| H12 | 1.182 | -2.576 | -3.231 |
| H13 | -0.057 | 0.004 | -5.021 |
| H14 | 1.358 | 3.506 | -3.467 |
| H15 | 1.475 | -1.986 | 1.633 |
| H16 | -1.477 | -0.546 | 1.991 |
| H17 | 3.706 | 1.998 | 2.896 |
| H18 | 0.792 | 3.448 | 3.364 |

Relaxed:
| atom | x (bohr) | y (bohr) | z (bohr) |
| --- | --- | --- | --- |
| C1 | -2.938 | -1.943 | -2.850 |
| C2 | -0.241 | -0.974 | -3.203 |
| C3 | 0.593 | 0.823 | -1.158 |
| N4 | 1.351 | 3.080 | -1.524 |
| C5 | 0.519 | -0.174 | 1.507 |
| C6 | 1.721 | 1.634 | 3.402 |
| C7 | 1.612 | 0.595 | 5.960 |
| N8 | 1.497 | -0.281 | 7.959 |
| H9 | -4.269 | -0.377 | -2.726 |
| H10 | -3.487 | -3.123 | -4.442 |
| H11 | -3.118 | -3.075 | -1.142 |
| H12 | 1.062 | -2.578 | -3.227 |
| H13 | -0.064 | -0.021 | -5.023 |
| H14 | 1.298 | 3.505 | -3.401 |
| H15 | 1.463 | -2.009 | 1.567 |
| H16 | -1.443 | -0.533 | 2.036 |
| H17 | 3.684 | 1.994 | 2.905 |
| H18 | 0.763 | 3.450 | 3.363 |